## Bond strengths, computed (isolated molecules, 298.15 K, from a machine-learned potential, ±0.5 kcal/mol)

### Oc1csc(Cl)n1

bond,radicals formed,bond dissociation enthalpy (kcal/mol)
C-H,Oc1[c]sc(Cl)n1 + [H] (hydrogen atom),120.5
C-O,[OH] (hydroxyl radical) + Clc1n[c]cs1,115.5
C-Cl,Oc1cs[c]n1 + [Cl] (chlorine atom),93.9
O-H,[O]c1csc(Cl)n1 + [H] (hydrogen atom),84.2

### COC(C)(OC)C(N)=O

bond,radicals formed,bond dissociation enthalpy (kcal/mol)
N-H,COC(C)(OC)C([NH])=O + [H] (hydrogen atom),115.5
C-H,[CH2]C(OC)(OC)C(N)=O + [H] (hydrogen atom),103.5
C-N,COC(C)([C]=O)OC + [NH2] (amino radical),101.6
C-H,[CH2]OC(C)(OC)C(N)=O + [H] (hydrogen atom),96.9
C-C,CO[C](C)OC + N[C]=O,83.8
C-O,[CH3] (methyl radical) + COC(C)([O])C(N)=O,83.3
C-C,CO[C](OC)C(N)=O + [CH3] (methyl radical),82.3
C-O,C[O] (methoxy radical) + CO[C](C)C(N)=O,80.6